**Conformers, calculated (isolated molecules, atoms numbered as in the SMILES, hydrogens last, from a machine-learned potential, ±0.004 eV)**

CO[C@@H](O)[C@@H](O)C[C@@H]1CO1

{"conformer": "1", "shape": "C1-O2-C3-O4 67°; O2-C3-O4-H15 58°; O2-C3-C5-O6 -177°; C3-C5-O6-H17 35°; C3-C5-C7-C8 -79°; hydrogen bond O4-H···O10 1.84 Å; hydrogen bond O6-H···O4 2.21 Å", "delta_e_ev": 0.000}
{"conformer": "2", "shape": "C1-O2-C3-O4 67°; O2-C3-O4-H15 -158°; O2-C3-C5-O6 66°; C3-C5-O6-H17 -50°; C3-C5-C7-C8 -50°; hydrogen bond O4-H···O10 2.09 Å", "delta_e_ev": 0.001}
{"conformer": "3", "shape": "C1-O2-C3-O4 63°; O2-C3-O4-H15 78°; O2-C3-C5-O6 -77°; C3-C5-O6-H17 159°; C3-C5-C7-C8 171°; hydrogen bond O4-H···O6 2.08 Å; hydrogen bond O6-H···O10 1.99 Å", "delta_e_ev": 0.042}
{"conformer": "4", "shape": "C1-O2-C3-O4 63°; O2-C3-O4-H15 77°; O2-C3-C5-O6 -64°; C3-C5-O6-H17 59°; C3-C5-C7-C8 175°; hydrogen bond O4-H···O6 2.26 Å", "delta_e_ev": 0.052}
{"conformer": "5", "shape": "C1-O2-C3-O4 63°; O2-C3-O4-H15 78°; O2-C3-C5-O6 -67°; C3-C5-O6-H17 64°; C3-C5-C7-C8 61°; hydrogen bond O4-H···O6 2.21 Å", "delta_e_ev": 0.053}

CO[C@@H](O)[C@H](O)C[C@H]1CO1

{"conformer": "1", "shape": "C1-O2-C3-O4 63°; O2-C3-O4-H15 76°; O2-C3-C5-O6 -65°; C3-C5-O6-H17 60°; C3-C5-C7-C8 -178°; hydrogen bond O4-H···O6 2.27 Å", "delta_e_ev": 0.000}
{"conformer": "2", "shape": "C1-O2-C3-O4 79°; O2-C3-O4-H15 48°; O2-C3-C5-O6 -175°; C3-C5-O6-H17 39°; C3-C5-C7-C8 59°; hydrogen bond O6-H···O4 2.21 Å", "delta_e_ev": 0.005}
{"conformer": "3", "shape": "C1-O2-C3-O4 63°; O2-C3-O4-H15 75°; O2-C3-C5-O6 -63°; C3-C5-O6-H17 59°; C3-C5-C7-C8 -64°; hydrogen bond O4-H···O6 2.30 Å", "delta_e_ev": 0.008}
{"conformer": "4", "shape": "C1-O2-C3-O4 62°; O2-C3-O4-H15 77°; O2-C3-C5-O6 -75°; C3-C5-O6-H17 -155°; C3-C5-C7-C8 -176°; hydrogen bond O4-H···O6 2.08 Å; hydrogen bond O6-H···O10 1.97 Å", "delta_e_ev": 0.011}
{"conformer": "5", "shape": "C1-O2-C3-O4 80°; O2-C3-O4-H15 -92°; O2-C3-C5-O6 -175°; C3-C5-O6-H17 48°; C3-C5-C7-C8 61°; hydrogen bond O6-H···O4 2.20 Å", "delta_e_ev": 0.060}

C=CCCC(=O)/C=C(\O)SC

{"conformer": "1", "shape": "C1-C2-C3-C4 116°; C2-C3-C4-C5 65°; C3-C4-C5-O6 25°; C4-C5-C7-C8 -178°; C7-C8-O9-H20 0°; hydrogen bond O9-H···O6 1.54 Å", "delta_e_ev": 0.000}
{"conformer": "2", "shape": "C1-C2-C3-C4 -113°; C2-C3-C4-C5 67°; C3-C4-C5-O6 51°; C4-C5-C7-C8 -180°; C7-C8-O9-H20 0°; hydrogen bond O9-H···O6 1.51 Å", "delta_e_ev": 0.002}
{"conformer": "3", "shape": "C1-C2-C3-C4 119°; C2-C3-C4-C5 176°; C3-C4-C5-O6 -26°; C4-C5-C7-C8 179°; C7-C8-O9-H20 0°; hydrogen bond O9-H···O6 1.54 Å", "delta_e_ev": 0.011}
{"conformer": "4", "shape": "C1-C2-C3-C4 118°; C2-C3-C4-C5 178°; C3-C4-C5-O6 7°; C4-C5-C7-C8 -179°; C7-C8-O9-H20 0°; hydrogen bond O9-H···O6 1.56 Å", "delta_e_ev": 0.012}
{"conformer": "5", "shape": "C1-C2-C3-C4 0°; C2-C3-C4-C5 180°; C3-C4-C5-O6 1°; C4-C5-C7-C8 -180°; C7-C8-O9-H20 0°; hydrogen bond O9-H···O6 1.56 Å", "delta_e_ev": 0.016}

O=[N+]([O-])[C@@H]1Oc2ccccc2C[C@@H]1/C=C/c1cnsn1

{"conformer": "1", "shape": "O1-N2-C4-O5 30°; C12-C13-C14-C15 123°; C14-C15-C16-C17 -6°", "delta_e_ev": 0.000}
{"conformer": "2", "shape": "O1-N2-C4-O5 30°; C12-C13-C14-C15 120°; C14-C15-C16-C17 -179°", "delta_e_ev": 0.021}
{"conformer": "3", "shape": "O1-N2-C4-O5 -150°; C12-C13-C14-C15 -2°; C14-C15-C16-C17 175°", "delta_e_ev": 0.022}
{"conformer": "4", "shape": "O1-N2-C4-O5 34°; C12-C13-C14-C15 2°; C14-C15-C16-C17 7°", "delta_e_ev": 0.025}
{"conformer": "5", "shape": "O1-N2-C4-O5 54°; C12-C13-C14-C15 -136°; C14-C15-C16-C17 -177°", "delta_e_ev": 0.096}